# Vibrations, calculated (gas phase, harmonic)

## Nc1ccc(-c2cc([N+](=O)[O-])n[nH]2)cc1, C9H8N4O2

Frequencies (harmonic, cm-1): 39, 48, 66, 87, 154, 212, 253, 267, 304, 357, 396, 414, 439, 474, 519, 556, 570, 586, 641, 644, 657, 703, 738, 774, 825, 831, 836, 842, 850, 955, 974, 978, 1001, 1033, 1072, 1089, 1148, 1186, 1203, 1221, 1296, 1317, 1339, 1359, 1372, 1438, 1459, 1474, 1511, 1549, 1604, 1618, 1634, 1661, 1678, 3171, 3177, 3188, 3196, 3295, 3575, 3663, 3680
Zero-point energy: 107.5 kcal/mol
Entropy at 298.15 K (vibrations below 60 cm^-1 counted as 60): 463.7 J/(mol K)
Rotational constants (GHz): 2.392, 0.247, 0.227

## O=C(O)Cc1cc(-c2ccc(Cl)cc2)[nH]n1, C11H9ClN2O2

Frequencies (harmonic, cm-1): 24, 28, 42, 57, 70, 124, 161, 244, 267, 290, 331, 377, 392, 414, 452, 507, 511, 523, 536, 629, 639, 661, 689, 695, 729, 746, 798, 821, 840, 850, 902, 957, 964, 983, 984, 1009, 1035, 1090, 1122, 1124, 1146, 1190, 1200, 1208, 1231, 1286, 1307, 1320, 1334, 1404, 1421, 1448, 1459, 1490, 1507, 1539, 1607, 1623, 1658, 1822, 3045, 3127, 3182, 3194, 3214, 3216, 3277, 3679, 3773
Zero-point energy: 116.5 kcal/mol
Entropy at 298.15 K (vibrations below 60 cm^-1 counted as 60): 501.8 J/(mol K)
Rotational constants (GHz): 1.621, 0.164, 0.150

## O=C(O)Cc1cc(-c2cccs2)[nH]n1, C9H8N2O2S

Frequencies (harmonic, cm-1): 24, 35, 69, 83, 99, 165, 245, 274, 327, 378, 404, 447, 493, 525, 553, 586, 647, 666, 682, 700, 714, 760, 765, 803, 819, 843, 869, 885, 918, 949, 960, 1019, 1062, 1080, 1103, 1166, 1186, 1237, 1258, 1281, 1294, 1335, 1369, 1430, 1446, 1460, 1471, 1498, 1514, 1552, 1642, 1832, 3050, 3141, 3208, 3229, 3257, 3266, 3539, 3676
Zero-point energy: 101.9 kcal/mol
Entropy at 298.15 K (vibrations below 60 cm^-1 counted as 60): 463.2 J/(mol K)
Rotational constants (GHz): 2.201, 0.252, 0.234

## O=C(O)Cc1cc(-c2ccncc2)[nH]n1, C10H9N3O2

Frequencies (harmonic, cm-1): 23, 29, 49, 70, 91, 148, 225, 286, 321, 346, 382, 408, 446, 508, 518, 549, 629, 658, 674, 685, 696, 697, 752, 797, 822, 842, 879, 905, 960, 980, 993, 1004, 1006, 1011, 1090, 1095, 1109, 1148, 1194, 1211, 1232, 1244, 1251, 1305, 1319, 1360, 1405, 1434, 1449, 1460, 1486, 1507, 1538, 1598, 1617, 1660, 1821, 3044, 3128, 3173, 3178, 3192, 3206, 3283, 3677, 3773
Zero-point energy: 115.2 kcal/mol
Entropy at 298.15 K (vibrations below 60 cm^-1 counted as 60): 472.4 J/(mol K)
Rotational constants (GHz): 1.795, 0.264, 0.233

## O=C(O)Cc1cc(CCO)[nH]n1, C7H10N2O3

Frequencies (harmonic, cm-1): 31, 42, 75, 118, 138, 181, 241, 273, 305, 356, 379, 395, 488, 542, 606, 645, 684, 690, 722, 778, 802, 828, 876, 886, 954, 959, 1020, 1048, 1071, 1104, 1149, 1178, 1196, 1232, 1255, 1282, 1286, 1306, 1347, 1370, 1440, 1452, 1457, 1464, 1477, 1509, 1513, 1530, 1615, 1830, 3025, 3048, 3050, 3076, 3112, 3140, 3264, 3508, 3650, 3857
Zero-point energy: 111.3 kcal/mol
Entropy at 298.15 K (vibrations below 60 cm^-1 counted as 60): 444.7 J/(mol K)
Rotational constants (GHz): 3.105, 0.398, 0.365

## O=C(O)Cc1cc(OC(F)(F)F)[nH]n1, C6H5F3N2O3

Frequencies (harmonic, cm-1): 15, 25, 43, 56, 94, 103, 244, 269, 326, 374, 383, 405, 472, 494, 517, 553, 626, 634, 650, 660, 688, 710, 769, 804, 834, 901, 925, 959, 998, 1064, 1144, 1173, 1184, 1224, 1236, 1252, 1306, 1312, 1321, 1406, 1445, 1458, 1513, 1533, 1623, 1823, 3049, 3125, 3300, 3683, 3772
Zero-point energy: 77.9 kcal/mol
Entropy at 298.15 K (vibrations below 60 cm^-1 counted as 60): 471.8 J/(mol K)
Rotational constants (GHz): 1.737, 0.308, 0.282